## Computed enthalpies of homolysis (gas phase, 298.15 K, some bonds left out, from a machine-learned potential, ±2 kJ/mol)

### CC(=O)C(C)(C)C

bond  radicals formed           enthalpy of homolysis (kJ/mol)
C-C   [CH3] + CC(C)(C)[C]=O     345.9
C-C   C[C]=O + C[C](C)C         332.4
C-C   C[C](C)C(C)=O + [CH3]     324.6
C-H   [CH2]C(=O)C(C)(C)C + [H]  401.6
C-H   [CH2]C(C)(C)C(C)=O + [H]  424.6

### O=Cc1cccc(S(=O)(=O)NCO)c1

bond  radicals formed                      enthalpy of homolysis (kJ/mol)
C-C   [CH]=O + O=S(=O)(NCO)c1c[c]ccc1      412.2
C-S   O=Cc1c[c]ccc1 + O=[S](=O)NCO         360.4
N-S   O=Cc1cccc([S](=O)=O)c1 + [NH]CO      318.3
C-N   [NH]S(=O)(=O)c1cccc(C=O)c1 + [CH2]O  397.0
C-O   [CH2]NS(=O)(=O)c1cccc(C=O)c1 + [OH]  397.8
C-H   O=[C]c1cccc(S(=O)(=O)NCO)c1 + [H]    383.0
C-H   O=Cc1[c]ccc(S(=O)(=O)NCO)c1 + [H]    477.5
C-H   O=Cc1c[c]cc(S(=O)(=O)NCO)c1 + [H]    475.1
C-H   O=Cc1cc[c]c(S(=O)(=O)NCO)c1 + [H]    480.0
N-H   O=Cc1cccc(S(=O)(=O)[N]CO)c1 + [H]    440.4
C-H   O=Cc1cccc(S(=O)(=O)N[CH]O)c1 + [H]   415.5
O-H   [O]CNS(=O)(=O)c1cccc(C=O)c1 + [H]    452.1
C-H   O=Cc1[c]c(S(=O)(=O)NCO)ccc1 + [H]    482.2

### OB(O)C=CC1OCN(C(F)(F)F)CC1F

bond  radicals formed                       enthalpy of homolysis (kJ/mol)
B-O   [OH] + O[B]C=CC1OCN(C(F)(F)F)CC1F     618.8
C-B   O[B]O + [CH]=CC1OCN(C(F)(F)F)CC1F     487.6
C-C   [CH]=CB(O)O + FC1[CH]OCN(C(F)(F)F)C1  410.0
C-N   OB(O)C=CC1OC[N]CC1F + F[C](F)F        405.6
C-F   OB(O)C=CC1OCN([C](F)F)CC1F + [F]      532.5
C-F   OB(O)C=CC1[CH]CN(C(F)(F)F)CO1 + [F]   477.5
O-H   [O]B(O)C=CC1OCN(C(F)(F)F)CC1F + [H]   483.9
C-H   OB(O)[C]=CC1OCN(C(F)(F)F)CC1F + [H]   437.4
C-H   OB(O)C=[C]C1OCN(C(F)(F)F)CC1F + [H]   451.2
C-H   OB(O)C=CC1O[CH]N(C(F)(F)F)CC1F + [H]  403.2
C-H   OB(O)C=CC1OCN(C(F)(F)F)C[C]1F + [H]   422.8